## Tautomeric equilibria, calculated (gas phase, 298.15 K, from a machine-learned potential, ±1.9 kJ/mol)

| tautomer A | tautomer B | ΔH (A to B) (kJ/mol) | ΔG (A to B) (kJ/mol) |
| --- | --- | --- | --- |
| N=C(O)C=CC=Nc1cccs1 | NC(=O)C=CC=Nc1cccs1 | -44 | -49 |
| CC(C)(C)CNC(O)C(=N)c1ccccc1 | CC(C)(C)CNC(=O)C(N)c1ccccc1 | -90 | -90 |
| CC(C)(C)CN=C(O)C(N)c1ccccc1 | CC(C)(C)CNC(=O)C(N)c1ccccc1 | -68 | -66 |
| CC(C)(C)CNC(O)=C(N)c1ccccc1 | CC(C)(C)CNC(=O)C(N)c1ccccc1 | -93 | -93 |
| C=C(O)c1cc(Cl)[nH]n1 | CC(=O)c1cc(Cl)n[nH]1 | -51 | -54 |
| CC(=O)C1C=C(Cl)N=N1 | CC(=O)c1cc(Cl)n[nH]1 | -133 | -132 |
| C=C(O)C1C=C(Cl)N=N1 | CC(=O)c1cc(Cl)n[nH]1 | -181 | -182 |
| CC(=O)c1cc(Cl)[nH]n1 | CC(=O)c1cc(Cl)n[nH]1 | -8 | -7 |
| CN(CBr)C(O)=CB(O)O | CN(CBr)C(=O)CB(O)O | -62 | -65 |